**Vibrations (computed, isolated molecules, harmonic)**

Cc1ccnc(Oc2c(F)c[nH]c2Nc2cncc(S)n2)c1, C14H12FN5OS

Harmonic vibrations (cm^-1): 18, 30, 37, 50, 55, 77, 98, 146, 153, 174, 184, 212, 221, 224, 251, 266, 290, 327, 334, 354, 402, 431, 456, 468, 522, 535, 559, 592, 612, 617, 624, 638, 654, 676, 684, 708, 737, 754, 762, 782, 795, 828, 837, 847, 890, 905, 930, 971, 980, 984, 1010, 1020, 1035, 1065, 1068, 1103, 1139, 1167, 1185, 1207, 1232, 1240, 1270, 1275, 1318, 1334, 1351, 1381, 1419, 1422, 1442, 1449, 1478, 1494, 1498, 1516, 1525, 1558, 1582, 1611, 1612, 1632, 1667, 1691, 2716, 3046, 3115, 3140, 3166, 3180, 3199, 3203, 3208, 3299, 3451, 3616
Zero-point energy: 155.8 kcal/mol
Entropy at 298.15 K (vibrations below 60 cm^-1 counted as 60): 604.3 J/(mol K)
Rotational constants (GHz): 0.452, 0.139, 0.108

FCC(=S)OCCCl, C4H6ClFOS

Harmonic vibrations (cm^-1): 14, 67, 83, 91, 185, 205, 282, 361, 413, 510, 589, 762, 800, 840, 1014, 1041, 1061, 1084, 1104, 1218, 1247, 1273, 1285, 1300, 1322, 1412, 1423, 1488, 1502, 1514, 3075, 3076, 3105, 3130, 3134, 3173
Zero-point energy: 63.2 kcal/mol
Entropy at 298.15 K (vibrations below 60 cm^-1 counted as 60): 410.0 J/(mol K)
Rotational constants (GHz): 2.367, 0.604, 0.486